Electron affinities of radicals, calculated (isolated molecules, 298.15 K, from a machine-learned potential, ±0.6 kcal/mol)

radical: anion | electron affinity (kcal/mol)
[C]#Cc1cccc(CCNC(C)=O)c1: [C-]#Cc1cccc(CCNC(C)=O)c1 | 78.2
C#Cc1cccc(CC[N]C(C)=O)c1: C#Cc1cccc(CC[N-]C(C)=O)c1 | 66.2
C#Cc1cccc(CCNC([CH2])=O)c1: C#Cc1cccc(CCNC([CH2-])=O)c1 | 41.3